Calculated enthalpies of isomers (isolated molecules, 298.15 K, ±0.009 eV)

C8H14O2:

isomer,ΔH relative to the lowest isomer listed (eV)
C=C[C@@H]1C[C@@H](C)[C@H](OC)O1,0.000
C=C[C@@H]1C[C@@H](C)[C@@H](OC)O1,0.016
C=C[C@@H]1C[C@H](C)[C@H](OC)O1,0.005
C=C[C@@H]1C[C@H](C)[C@@H](OC)O1,0.027

C9H16O2:

isomer,ΔH relative to the lowest isomer listed (eV)
CC(=O)CC/C(O)=C/C(C)C,0.000
CC(=O)CC/C(O)=C\C(C)C,0.092

C3H6ClNO:

isomer,ΔH relative to the lowest isomer listed (eV)
NCO/C=C/Cl,0.005
NCO/C=C\Cl,0.000